Geometry, computed (isolated molecules, Å, at the energy minimum):

CC/C=C/[C@@H]1C[C@H]1Cc1ccccc1, C14H18:

Rotational constants (GHz): 2.037, 0.226, 0.217

32
CC/C=C/[C@@H]1C[C@H]1Cc1ccccc1 C14H18
C 4.6419 -1.1700 1.4639
C 4.6621 0.3348 1.2515
C 3.3200 0.9616 1.0151
C 2.1491 0.3212 0.9916
C 0.8524 0.9731 0.7421
C -0.3857 0.4631 1.4485
C -0.2159 0.2324 -0.0204
C -1.0876 0.9788 -1.0027
C -2.3841 0.2590 -1.2600
C -3.5101 0.5041 -0.4749
C -4.6898 -0.2033 -0.6804
C -4.7599 -1.1693 -1.6783
C -3.6441 -1.4209 -2.4693
C -2.4674 -0.7104 -2.2592
H 4.2200 -1.6833 0.6000
H 4.0468 -1.4378 2.3366
H 5.6510 -1.5479 1.6180
H 5.3100 0.5739 0.4035
H 5.1263 0.8189 2.1152
H 3.3206 2.0347 0.8471
H 2.1155 -0.7510 1.1590
H 0.8954 2.0419 0.5710
H -1.1179 1.1943 1.7605
H -0.2621 -0.3739 2.1202
H 0.0379 -0.7788 -0.3153
H -0.5481 1.1100 -1.9432
H -1.2901 1.9763 -0.6058
H -3.4635 1.2571 0.3016
H -5.5540 0.0023 -0.0644
H -5.6766 -1.7181 -1.8402
H -3.6901 -2.1660 -3.2511
H -1.6019 -0.9066 -2.8802

CC/C=C\[C@@H]1C[C@H]1Cc1ccccc1, C14H18:

Rotational constants (GHz): 0.908, 0.460, 0.326

32
CC/C=C\[C@@H]1C[C@H]1Cc1ccccc1 C14H18
C -2.0141 2.3176 -1.3762
C -2.8171 1.2175 -0.6827
C -2.6072 1.2278 0.8004
C -1.9793 0.2990 1.5306
C -1.3561 -0.9386 1.0337
C -1.2407 -2.1345 1.9503
C -0.0147 -1.3545 1.5939
C 1.0072 -1.9425 0.6624
C 1.8137 -0.9235 -0.1106
C 1.4306 0.4136 -0.2018
C 2.1845 1.3189 -0.9454
C 3.3316 0.9016 -1.6072
C 3.7246 -0.4309 -1.5199
C 2.9718 -1.3303 -0.7771
H -0.9449 2.1512 -1.2480
H -2.2283 2.3473 -2.4439
H -2.2540 3.2947 -0.9562
H -3.8792 1.3677 -0.8905
H -2.5512 0.2492 -1.1050
H -2.9901 2.0997 1.3208
H -1.8897 0.4647 2.6001
H -1.4936 -1.1653 -0.0143
H -1.6407 -2.0284 2.9479
H -1.3612 -3.1142 1.5109
H 0.3795 -0.7080 2.3687
H 0.4926 -2.5965 -0.0488
H 1.6927 -2.5850 1.2209
H 0.5400 0.7550 0.3080
H 1.8729 2.3529 -1.0026
H 3.9170 1.6056 -2.1816
H 4.6183 -0.7671 -2.0270
H 3.2850 -2.3649 -0.7098

CC/C=C/[C@@H]1C[C@@H]1[Si](C)(C)C, C10H20Si:

Rotational constants (GHz): 1.381, 0.531, 0.465

31
CC/C=C/[C@@H]1C[C@@H]1[Si](C)(C)C C10H20Si
C 2.7882 -1.6691 1.3753
C 2.4899 -0.6772 2.4881
C 1.1328 -0.0418 2.4221
C 0.1971 -0.2989 1.5054
C -1.1261 0.3476 1.4655
C -2.3012 -0.3925 0.8963
C -1.7367 0.7872 0.1381
Si -0.9018 0.6499 -1.5227
C -0.4887 -1.1201 -1.9723
C 0.6554 1.6816 -1.5278
C -2.1002 1.3074 -2.7987
H 2.7267 -1.1918 0.3970
H 2.0832 -2.5001 1.3879
H 3.7907 -2.0789 1.4854
H 3.2442 0.1146 2.4814
H 2.5989 -1.1717 3.4575
H 0.9109 0.6897 3.1938
H 0.3966 -1.0301 0.7305
H -1.3352 0.9986 2.3044
H -3.2576 -0.2779 1.3843
H -2.1087 -1.3810 0.5014
H -2.3328 1.6896 0.2370
H -1.3585 -1.7710 -1.8732
H -0.1680 -1.1588 -3.0152
H 0.3171 -1.5382 -1.3691
H 1.3514 1.3307 -0.7644
H 1.1594 1.6398 -2.4947
H 0.4295 2.7274 -1.3131
H -2.3730 2.3424 -2.5877
H -3.0180 0.7174 -2.8138
H -1.6655 1.2752 -3.7989

CC/C=C\[C@@H]1C[C@H]1[Si](C)(C)C, C10H20Si:

Rotational constants (GHz): 1.415, 0.490, 0.427

31
CC/C=C\[C@@H]1C[C@H]1[Si](C)(C)C C10H20Si
C 0.1671 -0.5663 3.7695
C 1.4440 -0.3936 2.9476
C 1.5801 1.0051 2.4291
C 1.4593 1.4018 1.1575
C 1.1881 0.5492 -0.0119
C 1.6093 1.0183 -1.3735
C 0.1427 1.0237 -1.0172
Si -1.0571 -0.2071 -1.7197
C -1.9822 0.5548 -3.1528
C -0.1146 -1.7106 -2.3109
C -2.2588 -0.7068 -0.3788
H 0.0949 -1.5729 4.1797
H -0.7123 -0.3816 3.1532
H 0.1441 0.1390 4.6003
H 1.4504 -1.1113 2.1282
H 2.3067 -0.6292 3.5751
H 1.7581 1.7695 3.1782
H 1.5475 2.4623 0.9400
H 1.2303 -0.5190 0.1521
H 1.9656 0.2742 -2.0716
H 2.1168 1.9708 -1.4290
H -0.2542 2.0069 -0.7834
H -2.6828 -0.1557 -3.5943
H -1.2931 0.8764 -3.9348
H -2.5525 1.4277 -2.8319
H 0.4975 -2.1476 -1.5205
H 0.5414 -1.4662 -3.1474
H -0.8089 -2.4808 -2.6508
H -2.9925 -1.4256 -0.7466
H -2.8021 0.1588 0.0033
H -1.7328 -1.1641 0.4612